**Effects of one substituent (computed, isolated molecules, 298.15 K, ±0.5 kcal/mol)**

Bond dissociation enthalpy

{"substituent": "cyclopropyl", "molecule": "CN(C)NC(=O)NC1CC1", "product": "CN(C)[NH] + O=[C]NC1CC1", "bond_dissociation_enthalpy_kcal_per_mol": 76.4}
{"substituent": "cyclobutyl", "molecule": "CN(C)NC(=O)NC1CCC1", "product": "CN(C)[NH] + O=[C]NC1CCC1", "bond_dissociation_enthalpy_kcal_per_mol": 76.6}
{"substituent": "methylthio", "molecule": "CSNC(=O)NN(C)C", "product": "CSN[C]=O + CN(C)[NH]", "bond_dissociation_enthalpy_kcal_per_mol": 76.0}
{"substituent": "carboxymethyl", "molecule": "CN(C)NC(=O)NCC(=O)O", "product": "CN(C)[NH] + O=[C]NCC(=O)O", "bond_dissociation_enthalpy_kcal_per_mol": 78.1}
{"substituent": "ethynyl", "molecule": "C#CNC(=O)NN(C)C", "product": "C#CN[C]=O + CN(C)[NH]", "bond_dissociation_enthalpy_kcal_per_mol": 79.2}

{"substituent": "cyano", "molecule": "COOC(=O)CC#N", "product": "COOC(=O)[CH]C#N + [H]", "bond_dissociation_enthalpy_kcal_per_mol": 91.3}
{"substituent": "2-hydroxyethyl", "molecule": "COOC(=O)CCCO", "product": "COOC(=O)[CH]CCO + [H]", "bond_dissociation_enthalpy_kcal_per_mol": 95.1}
{"substituent": "formyl", "molecule": "COOC(=O)CC=O", "product": "COOC(=O)[CH]C=O + [H]", "bond_dissociation_enthalpy_kcal_per_mol": 91.5}
{"substituent": "propargyl", "molecule": "C#CCCC(=O)OOC", "product": "C#CC[CH]C(=O)OOC + [H]", "bond_dissociation_enthalpy_kcal_per_mol": 95.6}
{"substituent": "isopropenyl", "molecule": "C=C(C)CC(=O)OOC", "product": "C=C(C)[CH]C(=O)OOC + [H]", "bond_dissociation_enthalpy_kcal_per_mol": 84.4}

Loss of hydrogen from the alcohol

{"substituent": "4-chlorophenyl", "molecule": "OCC(Br)c1ccc(Cl)cc1", "product": "O=CC(Br)c1ccc(Cl)cc1 + [H][H]", "reaction_enthalpy_kcal_per_mol": 21.3}
{"substituent": "methoxycarbonyl", "molecule": "COC(=O)C(Br)CO", "product": "COC(=O)C(Br)C=O + [H][H]", "reaction_enthalpy_kcal_per_mol": 23.3}
{"substituent": "carboxymethyl", "molecule": "O=C(O)CC(Br)CO", "product": "O=CC(Br)CC(=O)O + [H][H]", "reaction_enthalpy_kcal_per_mol": 19.6}
{"substituent": "2-furyl", "molecule": "OCC(Br)c1ccco1", "product": "O=CC(Br)c1ccco1 + [H][H]", "reaction_enthalpy_kcal_per_mol": 21.5}
{"substituent": "dimethylphosphino", "molecule": "CP(C)C(Br)CO", "product": "CP(C)C(Br)C=O + [H][H]", "reaction_enthalpy_kcal_per_mol": 20.2}